Calculated geometry (isolated molecules, Å, at the energy minimum)

30
C12H15NO2
C -0.705 2.417 -0.727
H -2.427 3.531 -0.094
O 2.539 1.489 -1.247
H -0.790 -1.019 0.700
H 0.369 -3.584 -0.518
H 2.493 0.545 1.223
O -0.572 -2.085 -1.667
C -0.298 -2.734 -0.412
H 1.612 -1.028 -0.403
C -0.492 1.593 1.902
H 2.107 -1.894 1.027
C -1.518 2.456 1.529
H -0.775 2.731 -1.760
H -0.424 1.255 2.928
H 0.041 -0.005 -2.359
C 0.452 1.141 0.983
H -2.230 2.797 2.267
H 1.561 0.213 -3.112
C 0.338 1.576 -0.346
C -0.032 -1.805 0.733
C 1.365 -1.190 0.646
H -1.907 -3.735 -1.549
H -2.424 -2.228 -0.631
C 1.498 0.139 1.401
N 0.866 0.563 -2.473
C -1.618 -2.832 -1.029
C 1.363 1.199 -1.373
H 1.398 -0.035 2.474
C -1.630 2.866 0.208
H -0.161 -2.339 1.677
SMILES: NC(=O)c1ccccc1CCC[C@H]1CO1

32
C11H16O4Si
H -2.875 -0.797 1.287
H 3.368 0.061 2.633
C -0.515 1.617 -0.856
H 2.373 1.413 2.065
O 3.135 0.784 -0.244
C 2.609 -1.058 -1.391
H -3.762 1.968 -0.560
Si -1.876 0.363 -0.648
H -1.414 -0.952 -2.683
C -3.520 1.085 -1.152
C -0.817 -0.782 1.690
H 2.484 -1.749 -2.205
C -1.495 -1.179 -1.619
H -0.677 2.491 -0.224
H -3.503 1.383 -2.202
C 2.491 0.328 2.048
H 3.537 0.773 -2.274
C 1.282 -0.286 2.703
C 2.600 -0.114 0.630
C 2.259 -1.257 -0.015
C 3.135 0.188 -1.468
H -0.470 1.956 -1.893
H 1.800 -2.123 0.432
H 0.456 1.191 -0.601
H -0.550 -1.616 -1.295
H -4.327 0.362 -1.025
O 1.280 -1.014 3.643
O 0.119 0.160 2.090
H -2.272 -1.934 -1.491
H -2.234 0.799 1.763
O -0.582 -1.954 1.672
C -2.038 -0.106 1.190
SMILES: C[Si](C)(C)CC(=O)OC(=O)Cc1ccco1

17
C6H8O2S
C 1.159 -2.407 0.401
H -1.402 0.715 -0.253
H 1.179 -3.103 1.227
C -0.128 0.403 2.471
H -0.100 1.205 1.738
C -0.582 0.540 -0.934
H 0.866 0.230 2.875
H 1.107 -0.551 -1.466
O -1.486 2.291 -2.184
H 1.804 -2.596 -0.447
S -0.789 -1.118 1.752
O 0.354 1.303 -2.999
H -0.803 0.680 3.276
C 0.323 -0.424 -0.727
C -0.489 1.382 -2.140
H -1.353 2.793 -2.997
C 0.341 -1.343 0.407
SMILES: C=C(/C=C/C(=O)O)SC

17
C6H8O2S
C -0.153 -1.286 0.203
S 2.409 -0.292 0.090
H -0.080 -1.209 -2.498
O -3.075 0.780 0.102
H -2.040 -1.211 1.117
O -1.021 1.489 -0.448
H 1.111 0.462 1.988
H 1.610 -0.449 -2.645
C 1.801 0.920 1.284
C -1.327 -0.708 0.480
H -3.270 1.669 -0.221
C 0.899 -0.768 -0.691
C 0.804 -0.807 -2.022
H 2.677 1.274 1.822
C -1.738 0.622 -0.019
H 1.318 1.745 0.770
H 0.074 -2.229 0.688
SMILES: C=C(/C=C\C(=O)O)SC

33
C13H17NOSi
H -3.128 4.151 0.366
Si 1.061 -1.994 0.900
H -0.239 -4.078 0.999
H 2.775 -1.672 2.642
H -1.237 -2.714 1.493
H -2.217 0.057 -4.217
H -2.646 1.751 -0.013
H 3.140 -1.762 -0.419
N -1.161 4.724 0.529
H 2.189 -3.343 2.624
H 1.218 -2.061 3.359
C -0.577 -0.096 -1.209
C -2.104 3.799 0.340
H 1.798 -2.173 -1.485
H 0.862 5.056 0.670
C 0.106 4.298 0.512
C 1.890 -2.298 2.534
H -1.475 -1.409 -3.371
C -1.835 2.453 0.124
H -1.525 1.490 -2.363
C -0.511 2.019 0.101
C -0.178 0.595 -0.118
H -0.941 -3.017 -0.218
C 0.644 -0.103 0.917
C 2.236 -2.366 -0.506
C 0.480 2.975 0.314
C -0.486 -3.039 0.772
H -0.312 -1.145 -1.274
H 1.523 2.697 0.330
H 2.534 -3.415 -0.473
C -1.686 -0.348 -3.368
C -1.304 0.431 -2.347
O 1.108 0.538 1.854
SMILES: C=C/C=C(/C(=O)[Si](C)(C)C)c1ccncc1

23
C9H11NO2
C 0.198 -2.754 1.419
H 1.077 -0.475 -2.223
C 0.047 0.827 -0.861
O 0.321 -2.834 -1.271
H 2.155 1.220 -0.831
H 1.084 -3.346 1.191
H -2.091 0.725 -0.715
C -0.190 3.199 0.610
C -1.325 2.467 0.278
H -0.281 4.116 1.175
O -0.964 -3.517 1.240
H -0.908 -3.868 0.345
H -0.664 -0.614 -2.287
C 0.177 -0.469 -1.608
C 1.178 1.569 -0.521
H -2.302 2.812 0.584
C -1.205 1.290 -0.454
H -0.015 -0.675 0.972
C 1.063 2.748 0.208
N 0.228 -1.571 0.589
H 1.949 3.315 0.458
H 0.223 -2.440 2.458
C 0.246 -1.727 -0.755
SMILES: O=C(Cc1ccccc1)NCO